Conformers, calculated (gas phase, atoms numbered as in the SMILES, hydrogens last, machine-learned potential, ±0.1 kcal/mol)

CS(=O)(=O)[C@H]1CC[C@@H](c2ccncc2)C1

conformer	shape	ΔE (kcal/mol)
1	C1-S2-C5-C6 176°; C7-C8-C9-C10 -119°	0.00
2	C1-S2-C5-C6 179°; C7-C8-C9-C10 -121°	0.08
3	C1-S2-C5-C6 67°; C7-C8-C9-C10 -119°	0.41

O=[N+]([O-])c1ccc(CCCc2ccccc2)cc1

conformer	shape	ΔE (kcal/mol)
1	O1-N2-C4-C5 -1°; C6-C7-C8-C9 64°; C7-C8-C9-C10 61°; C8-C9-C10-C11 59°; C9-C10-C11-C12 -119°	0.00
2	O1-N2-C4-C5 0°; C6-C7-C8-C9 -89°; C7-C8-C9-C10 179°; C8-C9-C10-C11 62°; C9-C10-C11-C12 -106°	0.42
3	O1-N2-C4-C5 -180°; C6-C7-C8-C9 105°; C7-C8-C9-C10 -63°; C8-C9-C10-C11 -179°; C9-C10-C11-C12 -89°	0.71
4	O1-N2-C4-C5 179°; C6-C7-C8-C9 102°; C7-C8-C9-C10 -65°; C8-C9-C10-C11 178°; C9-C10-C11-C12 85°	0.73
5	O1-N2-C4-C5 0°; C6-C7-C8-C9 89°; C7-C8-C9-C10 180°; C8-C9-C10-C11 -180°; C9-C10-C11-C12 -88°	0.87

CC(=O)CCC(=O)/C=C/CCO

conformer	shape	ΔE (kcal/mol)
1	C1-C2-C4-C5 178°; C2-C4-C5-C6 -62°; C4-C5-C6-O7 -51°; C5-C6-C8-C9 -156°; C8-C9-C10-C11 -93°; hydrogen bond O12-H···O3 2.21 Å	0.00
2	C1-C2-C4-C5 -152°; C2-C4-C5-C6 66°; C4-C5-C6-O7 3°; C5-C6-C8-C9 178°; C8-C9-C10-C11 -106°	0.57
3	C1-C2-C4-C5 -154°; C2-C4-C5-C6 67°; C4-C5-C6-O7 6°; C5-C6-C8-C9 4°; C8-C9-C10-C11 -111°	1.38
4	C1-C2-C4-C5 -148°; C2-C4-C5-C6 67°; C4-C5-C6-O7 1°; C5-C6-C8-C9 2°; C8-C9-C10-C11 127°	1.47
5	C1-C2-C4-C5 152°; C2-C4-C5-C6 -67°; C4-C5-C6-O7 -2°; C5-C6-C8-C9 0°; C8-C9-C10-C11 0°	1.63

CC(=O)CCC(=O)/C=C\CCO

conformer	shape	ΔE (kcal/mol)
1	C1-C2-C4-C5 -179°; C2-C4-C5-C6 178°; C4-C5-C6-O7 -1°; C5-C6-C8-C9 -155°; C8-C9-C10-C11 -96°; hydrogen bond O12-H···O7 1.95 Å	0.00
2	C1-C2-C4-C5 173°; C2-C4-C5-C6 179°; C4-C5-C6-O7 -1°; C5-C6-C8-C9 157°; C8-C9-C10-C11 96°; hydrogen bond O12-H···O7 1.95 Å	0.03
3	C1-C2-C4-C5 179°; C2-C4-C5-C6 -62°; C4-C5-C6-O7 -38°; C5-C6-C8-C9 -154°; C8-C9-C10-C11 63°; hydrogen bond O12-H···O3 2.17 Å	0.85
4	C1-C2-C4-C5 -156°; C2-C4-C5-C6 66°; C4-C5-C6-O7 4°; C5-C6-C8-C9 -169°; C8-C9-C10-C11 -85°	0.90
5	C1-C2-C4-C5 150°; C2-C4-C5-C6 -65°; C4-C5-C6-O7 -3°; C5-C6-C8-C9 -166°; C8-C9-C10-C11 156°	1.36

NC(=O)[C@H]1CN(Br)CCO1

conformer	shape	ΔE (kcal/mol)
1	H11-N1-C2-O3 0°; N1-C2-C4-C5 -126°; C2 on C4 equatorial; Br7 on N6 equatorial	0.00
2	H11-N1-C2-O3 2°; N1-C2-C4-C5 -124°; C2 on C4 equatorial; Br7 on N6 axial	1.37
3	H11-N1-C2-O3 177°; N1-C2-C4-C5 -119°	7.78

O[C@H](Br)[C@H](O)Cc1ccc(F)cc1

conformer	shape	ΔE (kcal/mol)
1	H14-O1-C2-Br3 79°; O1-C2-C4-O5 53°; C2-C4-O5-H17 67°; C2-C4-C6-C7 -63°; C4-C6-C7-C8 98°; hydrogen bond O1-H···O5 2.24 Å	0.00
2	H14-O1-C2-Br3 79°; O1-C2-C4-O5 53°; C2-C4-O5-H17 71°; C2-C4-C6-C7 -171°; C4-C6-C7-C8 -78°; hydrogen bond O1-H···O5 2.24 Å	0.93
3	H14-O1-C2-Br3 -69°; O1-C2-C4-O5 -56°; C2-C4-O5-H17 51°; C2-C4-C6-C7 51°; C4-C6-C7-C8 -105°	1.91
4	H14-O1-C2-Br3 78°; O1-C2-C4-O5 49°; C2-C4-O5-H17 -172°; C2-C4-C6-C7 176°; C4-C6-C7-C8 -95°; hydrogen bond O1-H···O5 2.13 Å	2.38
5	H14-O1-C2-Br3 77°; O1-C2-C4-O5 50°; C2-C4-O5-H17 179°; C2-C4-C6-C7 -66°; C4-C6-C7-C8 101°; hydrogen bond O1-H···O5 2.15 Å	3.43